A distorted molecule, computed positions (nm), relaxed positions (nm), forces (kJ/mol/nm, ±9) and work on the way back, half of force times distance (kJ/mol). Atoms in the order of the SMILES, hydrogens last

NN[C@@H](C(=O)O)c1ccco1

19
positions, relaxed positions, forces, work
N -0.1518 0.2516 0.0334 -0.1513 0.2531 0.0345 -68 -127 -438 -0.4
N -0.0303 0.1782 0.0202 -0.0306 0.1774 0.0219 -685 -1277 1312 1.7
C -0.0635 0.0354 0.0364 -0.0615 0.0368 0.0386 1188 378 450 1.9
C -0.1621 -0.0128 -0.0677 -0.1620 -0.0121 -0.0654 386 -568 1451 1.5
O -0.1872 0.0478 -0.1667 -0.1892 0.0467 -0.1667 -489 196 -1038 0.4
O -0.2178 -0.1315 -0.0317 -0.2171 -0.1296 -0.0310 1624 1196 1234 2.1
C 0.0625 -0.0468 0.0322 0.0621 -0.0457 0.0313 -1048 568 -156 0.6
C 0.1276 -0.1239 0.1195 0.1270 -0.1245 0.1203 748 -1032 1465 0.7
C 0.2438 -0.1787 0.0531 0.2413 -0.1766 0.0517 -2871 2729 -2409 8.1
C 0.2353 -0.1274 -0.0758 0.2365 -0.1253 -0.0735 241 -508 1631 1.5
O 0.1253 -0.0471 -0.0857 0.1276 -0.0452 -0.0883 849 -111 -1443 2.7
H -0.1254 0.3423 0.0668 -0.1253 0.3455 0.0659 -143 358 -42 0.6
H -0.1995 0.2575 -0.0568 -0.1977 0.2611 -0.0553 165 183 339 0.7
H 0.0114 0.1885 -0.0686 0.0098 0.1900 -0.0704 380 324 -1189 1.0
H -0.1049 0.0224 0.1356 -0.1060 0.0229 0.1370 -266 3 61 0.2
H -0.2752 -0.1502 -0.1012 -0.2770 -0.1542 -0.1027 -1729 -857 -1833 4.6
H 0.0992 -0.1431 0.2227 0.0972 -0.1427 0.2220 27 128 -368 0.1
H 0.3134 -0.2411 0.0908 0.3166 -0.2429 0.0904 1989 -1737 1023 4.5
H 0.3012 -0.1370 -0.1605 0.2995 -0.1350 -0.1599 -300 152 -53 0.4

Sum of the work: 33.2 kJ/mol. Energy above the relaxed shape: 32.3 kJ/mol